Computed bonds broken and formed (isolated molecules, 298.15 K, bond dissociation enthalpies in kJ/mol, from a machine-learned potential, ±2 kJ/mol):

C=CCC=CC(C)(C)C + ammonia, N -> C=CCC=CN + isobutane, CC(C)C; broken C-C in C=CCC=CC(C)(C)C 411, N-H in ammonia, N 449; formed C-N in C=CCC=CN 429, C-H in isobutane, CC(C)C 405; ΔH 860 - 834 = 26 kJ/mol

C#CC1CCC(OC(C)=O)CC1 + hydrogen chloride, Cl -> CC(=O)OCl + ethynylcyclohexane, C#CC1CCCCC1; broken O-C in C#CC1CCC(OC(C)=O)CC1 380, Cl-H in hydrogen chloride, Cl 431; formed O-Cl in CC(=O)OCl 197, C-H in ethynylcyclohexane, C#CC1CCCCC1 415; ΔH 811 - 612 = 199 kJ/mol

CC(C)c1cccc(C(=O)NCF)c1 + hydrogen bromide, Br -> CC(C)c1cccc(C(=O)NCBr)c1 + hydrogen fluoride, F; broken C-F in CC(C)c1cccc(C(=O)NCF)c1 454, Br-H in hydrogen bromide, Br 365; formed C-Br in CC(C)c1cccc(C(=O)NCBr)c1 269, F-H in hydrogen fluoride, F 570; ΔH 819 - 839 = -20 kJ/mol